Calculated molecules in contact (isolated molecules, best geometry found, against the relaxed molecules far apart, ±0.1 kcal/mol)

| pair | energy gained on contact (kcal/mol) | closest contact |
| --- | --- | --- |
| On1cccc1 with fluoromethane, CF | 7.7 | H···F 1.90 Å |
| hydrazine, NN with chlorine, ClCl | 5.9 | N···Cl 2.52 Å |